# Conformers (calculated, gas phase, atoms numbered as in the SMILES, hydrogens last, ±0.4 kJ/mol)

## O=C(Cc1ccc(CO[C@@H]2CCNC2)[nH]1)c1ccncn1

| conformer | shape | ΔE (kJ/mol) |
| --- | --- | --- |
| 1 | O1-C2-C3-C4 -107°; C2-C3-C4-C5 91°; C6-C7-C8-O9 -131°; C7-C8-O9-C10 63°; C8-O9-C10-C11 -177°; hydrogen bond N15-H···N21 2.25 Å | 0.00 |
| 2 | O1-C2-C3-C4 25°; C2-C3-C4-C5 138°; C6-C7-C8-O9 -136°; C7-C8-O9-C10 69°; C8-O9-C10-C11 -164°; hydrogen bond N15-H···O1 2.25 Å | 5.35 |
| 3 | O1-C2-C3-C4 24°; C2-C3-C4-C5 138°; C6-C7-C8-O9 -133°; C7-C8-O9-C10 68°; C8-O9-C10-C11 -166°; hydrogen bond N15-H···O1 2.27 Å | 5.36 |
| 4 | O1-C2-C3-C4 101°; C2-C3-C4-C5 -104°; C6-C7-C8-O9 -130°; C7-C8-O9-C10 64°; C8-O9-C10-C11 -175°; hydrogen bond N15-H···N21 2.25 Å | 5.61 |
| 5 | O1-C2-C3-C4 -29°; C2-C3-C4-C5 -144°; C6-C7-C8-O9 -131°; C7-C8-O9-C10 -175°; C8-O9-C10-C11 -77°; hydrogen bond N15-H···O1 2.24 Å | 10.58 |

## C[Si](C)(C)[C@@H]1CC[C@@H](CN[C@@H]2CNNC[C@H]3C[C@H](S)CO[C@H]32)N1

| conformer | shape | ΔE (kJ/mol) |
| --- | --- | --- |
| 1 | C1-Si2-C5-C6 53°; C7-C8-C9-N10 57°; C8-C9-N10-C11 174°; C9-N10-C11-C12 -76°; C17-C18-S19-H53 -59°; C15 on C16 axial; S19 on C18 equatorial; C11 on C22 equatorial | 0.00 |
| 2 | C1-Si2-C5-C6 169°; C7-C8-C9-N10 163°; C8-C9-N10-C11 68°; C9-N10-C11-C12 -84°; C17-C18-S19-H53 62°; C15 on C16 axial; S19 on C18 equatorial; C11 on C22 equatorial | 4.01 |
| 3 | C1-Si2-C5-C6 -68°; C7-C8-C9-N10 168°; C8-C9-N10-C11 -167°; C9-N10-C11-C12 -152°; C17-C18-S19-H53 60°; C15 on C16 axial; S19 on C18 equatorial; C11 on C22 equatorial | 4.80 |
| 4 | C1-Si2-C5-C6 170°; C7-C8-C9-N10 172°; C8-C9-N10-C11 70°; C9-N10-C11-C12 -173°; C17-C18-S19-H53 176°; C15 on C16 axial; S19 on C18 equatorial; C11 on C22 equatorial | 10.25 |
| 5 | C1-Si2-C5-C6 175°; C7-C8-C9-N10 172°; C8-C9-N10-C11 69°; C9-N10-C11-C12 43°; C17-C18-S19-H53 177°; C15 on C16 axial; S19 on C18 equatorial; C11 on C22 equatorial | 15.76 |

## C[Si](C)(C)[C@@H]1CC[C@@H](CN[C@H]2CNNC[C@@H]3C[C@@H](S)CO[C@@H]32)N1

| conformer | shape | ΔE (kJ/mol) |
| --- | --- | --- |
| 1 | C1-Si2-C5-C6 63°; C7-C8-C9-N10 -162°; C8-C9-N10-C11 -66°; C9-N10-C11-C12 -53°; C17-C18-S19-H53 -176°; C15 on C16 axial; S19 on C18 equatorial; C11 on C22 equatorial | 0.00 |
| 2 | C1-Si2-C5-C6 65°; C7-C8-C9-N10 178°; C8-C9-N10-C11 78°; C9-N10-C11-C12 86°; C17-C18-S19-H53 -72°; hydrogen bond N10-H···O21 2.10 Å | 2.21 |
| 3 | C1-Si2-C5-C6 59°; C7-C8-C9-N10 58°; C8-C9-N10-C11 79°; C9-N10-C11-C12 82°; C17-C18-S19-H53 -71°; hydrogen bond N10-H···O21 2.10 Å | 8.68 |
| 4 | C1-Si2-C5-C6 62°; C7-C8-C9-N10 -70°; C8-C9-N10-C11 177°; C9-N10-C11-C12 83°; C17-C18-S19-H53 -71°; hydrogen bond N10-H···O21 2.05 Å | 9.40 |

## COC(=O)[C@@]12CSCC[C@@H]1C[C@@H]1OC[C@@H]12

| conformer | shape | ΔE (kJ/mol) |
| --- | --- | --- |
| 1 | C1-O2-C3-O4 3°; O2-C3-C5-C6 47°; C3 on C5 axial; C15 on C5 equatorial; C11 on C10 axial | 0.00 |
| 2 | C1-O2-C3-O4 -1°; O2-C3-C5-C6 -141°; C3 on C5 axial; C15 on C5 equatorial; C11 on C10 axial | 3.91 |
| 3 | C1-O2-C3-O4 -1°; O2-C3-C5-C6 -154° | 10.60 |
| 4 | C1-O2-C3-O4 4°; O2-C3-C5-C6 57° | 13.78 |

## COC(=O)[C@@]12CSCC[C@@H]1C[C@@H]1OC[C@H]12

| conformer | shape | ΔE (kJ/mol) |
| --- | --- | --- |
| 1 | C1-O2-C3-O4 3°; O2-C3-C5-C6 51° | 0.00 |
| 2 | C1-O2-C3-O4 1°; O2-C3-C5-C6 74° | 5.66 |

## COC(=O)[C@@]12CSCC[C@H]1C[C@@H]1OC[C@H]12

| conformer | shape | ΔE (kJ/mol) |
| --- | --- | --- |
| 1 | C1-O2-C3-O4 3°; O2-C3-C5-C6 50°; C3 on C5 axial; C15 on C5 equatorial; C11 on C10 equatorial | 0.00 |
| 2 | C1-O2-C3-O4 -1°; O2-C3-C5-C6 -127°; C3 on C5 axial; C15 on C5 equatorial; C11 on C10 equatorial | 5.35 |
| 3 | C1-O2-C3-O4 0°; O2-C3-C5-C6 40° | 17.98 |